# Vibrations (calculated, gas phase, harmonic)

## O=S(=O)(c1nnc[nH]1)c1cccc2cccnc12, C11H8N4O2S

Harmonic vibrations (cm^-1): 33, 46, 60, 103, 152, 166, 178, 204, 272, 295, 307, 349, 398, 423, 453, 469, 530, 533, 556, 577, 594, 627, 650, 677, 689, 717, 773, 803, 824, 844, 853, 854, 954, 964, 972, 998, 1001, 1006, 1016, 1037, 1047, 1084, 1105, 1151, 1163, 1184, 1220, 1232, 1243, 1269, 1340, 1343, 1386, 1398, 1420, 1440, 1459, 1496, 1498, 1523, 1535, 1612, 1640, 1662, 3166, 3182, 3186, 3207, 3214, 3218, 3282, 3652
Zero-point energy: 488 kJ/mol
Entropy at 298.15 K (vibrations below 60 cm^-1 counted as 60): 492.5 J/(mol K)
Rotational constants (GHz): 0.615, 0.371, 0.283

## O=S(=O)(c1nnc[nH]1)c1nnc(Oc2c[nH]cn2)[nH]1, C7H6N8O3S

Harmonic vibrations (cm^-1): 12, 30, 37, 45, 69, 80, 152, 165, 190, 260, 277, 324, 333, 349, 374, 394, 418, 481, 552, 575, 602, 636, 650, 677, 683, 685, 710, 714, 725, 748, 760, 813, 830, 859, 949, 964, 1002, 1010, 1022, 1041, 1045, 1088, 1104, 1125, 1140, 1160, 1193, 1225, 1257, 1331, 1338, 1364, 1404, 1419, 1438, 1474, 1485, 1491, 1495, 1523, 1530, 1597, 1629, 3282, 3284, 3307, 3533, 3643, 3679
Zero-point energy: 435 kJ/mol
Entropy at 298.15 K (vibrations below 60 cm^-1 counted as 60): 530.9 J/(mol K)
Rotational constants (GHz): 0.703, 0.192, 0.183

## O=S(=O)(c1nncc2cccnc12)[C@@H]1CO1, C9H7N3O3S

Harmonic vibrations (cm^-1): 34, 66, 85, 118, 168, 171, 180, 228, 282, 294, 320, 395, 417, 434, 445, 511, 537, 563, 594, 605, 672, 682, 734, 804, 830, 841, 862, 888, 925, 946, 981, 984, 1004, 1012, 1035, 1054, 1091, 1153, 1156, 1171, 1186, 1242, 1260, 1272, 1321, 1351, 1366, 1371, 1395, 1442, 1459, 1494, 1515, 1590, 1625, 1650, 3131, 3170, 3179, 3191, 3192, 3214, 3238
Zero-point energy: 419 kJ/mol
Entropy at 298.15 K (vibrations below 60 cm^-1 counted as 60): 472.5 J/(mol K)
Rotational constants (GHz): 1.047, 0.372, 0.299

## O=S(=O)(c1nnco1)[C@@H]1C[C@@H](OCc2nnno2)CC[C@H]1B(O)O, C10H14BN5O7S

Harmonic vibrations (cm^-1): 26, 35, 38, 40, 50, 61, 68, 78, 104, 136, 146, 158, 177, 202, 227, 248, 258, 298, 311, 313, 346, 356, 385, 402, 425, 449, 461, 483, 491, 521, 530, 584, 619, 636, 651, 668, 682, 698, 710, 724, 743, 795, 817, 830, 866, 900, 922, 935, 952, 960, 962, 970, 975, 993, 1014, 1023, 1041, 1050, 1056, 1074, 1086, 1130, 1130, 1142, 1153, 1162, 1182, 1228, 1230, 1236, 1261, 1278, 1296, 1309, 1317, 1341, 1352, 1367, 1382, 1388, 1388, 1400, 1403, 1412, 1422, 1438, 1441, 1492, 1503, 1508, 1514, 1536, 1553, 1583, 3014, 3024, 3039, 3053, 3058, 3060, 3082, 3099, 3110, 3113, 3123, 3305, 3871, 3875
Zero-point energy: 736 kJ/mol
Entropy at 298.15 K (vibrations below 60 cm^-1 counted as 60): 646.7 J/(mol K)
Rotational constants (GHz): 0.319, 0.205, 0.155

## O=S(=O)(c1nnco1)[C@@H]1COC[C@@H](Br)C1, C7H9BrN2O4S

Harmonic vibrations (cm^-1): 41, 63, 73, 91, 125, 172, 186, 226, 246, 254, 279, 333, 347, 369, 413, 466, 488, 519, 556, 643, 656, 708, 734, 838, 871, 880, 910, 918, 954, 964, 974, 988, 1001, 1082, 1125, 1135, 1140, 1161, 1176, 1215, 1226, 1231, 1273, 1281, 1312, 1330, 1342, 1349, 1394, 1396, 1407, 1420, 1485, 1499, 1510, 1536, 1545, 3008, 3008, 3044, 3055, 3121, 3124, 3133, 3143, 3302
Zero-point energy: 459 kJ/mol
Entropy at 298.15 K (vibrations below 60 cm^-1 counted as 60): 491.6 J/(mol K)
Rotational constants (GHz): 0.715, 0.283, 0.254

## O=S(=O)(c1nncs1)[C@@H]1Cc2cncnc2C[C@@H]1CO, C11H12N4O3S2

Harmonic vibrations (cm^-1): 17, 29, 50, 67, 85, 122, 142, 158, 187, 208, 220, 231, 267, 300, 315, 328, 370, 381, 410, 425, 480, 496, 524, 542, 554, 567, 618, 628, 630, 664, 678, 736, 763, 770, 778, 840, 844, 888, 916, 927, 933, 978, 1009, 1029, 1042, 1050, 1070, 1105, 1118, 1132, 1164, 1180, 1190, 1203, 1210, 1232, 1237, 1249, 1269, 1274, 1292, 1316, 1328, 1373, 1380, 1395, 1400, 1414, 1418, 1425, 1438, 1449, 1475, 1481, 1494, 1514, 1609, 1629, 3017, 3036, 3042, 3047, 3078, 3082, 3094, 3099, 3150, 3192, 3244, 3808
Zero-point energy: 625 kJ/mol
Entropy at 298.15 K (vibrations below 60 cm^-1 counted as 60): 558.0 J/(mol K)
Rotational constants (GHz): 0.418, 0.258, 0.186